# Computed tautomers (isolated molecules, 298.15 K, ±0.4 kcal/mol)

tautomer A: tautomer B; ΔH (A to B) (kcal/mol); ΔG (A to B) (kcal/mol)
SC(=Cc1ccc(Cl)cc1)OCc1ccco1: S=C(Cc1ccc(Cl)cc1)OCc1ccco1; -12.6; -12.3
C#CCC(C)C=C(O)O: C#CCC(C)CC(=O)O; -24.6; -24.8
C#CCC(C)C=C(O)OC: C#CCC(C)CC(=O)OC; -25.9; -25.6
C#CCC(C)CC(=C)O: C#CCC(C)CC(C)=O; -12.2; -12.5
C#CCC(C)C=C(C)O: C#CCC(C)CC(C)=O; -10.5; -11.0